## Calculated geometry (gas phase, Å, at the energy minimum)

43
C14H26N2S
C -1.3178 1.0623 2.2634
N -1.2903 0.0217 1.2392
H 0.1131 -4.1186 1.5178
C -1.5117 1.4213 -3.2126
H -1.5122 3.3299 -2.2160
N -0.7211 0.1991 -3.2081
H 2.9650 -1.6559 1.7146
H -1.5364 -0.8595 1.6649
H -1.1111 -0.4628 -3.8649
H 0.7433 0.4649 1.1255
C 0.4471 -1.5741 0.5567
H 0.0998 2.7006 -2.5815
H -2.1240 0.8275 2.9620
H -1.8688 1.4825 -0.6032
S -0.4113 2.9959 0.4299
H 1.8185 -3.8905 1.1298
H 1.8154 -0.3596 -2.8765
H -0.0633 -1.3385 -1.9878
H -1.5241 3.1884 2.4931
C 2.1547 -1.4775 2.4243
H -1.5230 1.8225 -4.2259
H 0.0735 -1.9064 2.6489
C 0.0040 -0.1142 0.5618
C -1.5842 2.4474 1.6953
H 1.3132 -4.0508 2.8114
C 0.0066 0.5137 -0.8653
H 3.2442 0.6179 -2.2294
C 2.2065 0.3276 -2.1407
H -2.5562 1.2425 -2.9094
H -0.3737 -2.1847 0.1658
H -2.5856 2.4897 1.2651
H -0.3789 1.0896 2.8334
H 2.0567 -0.4008 2.5547
C 1.0335 -3.6336 1.8440
C 0.8663 -2.1206 1.9232
H 2.4485 -1.9036 3.3837
C -0.9020 2.4272 -2.2469
C -0.6449 -0.4219 -1.8896
H -1.6359 -0.6951 -1.4927
H 1.8891 1.5549 -0.4872
C 1.4456 0.8397 -1.1748
C -0.8551 1.7951 -0.8629
H 1.2868 -1.6933 -0.1333
SMILES: C=C[C@]12CNCC[C@@H]1SCCN[C@H]2CC(C)C

27
C11H14ClN
H -1.8789 0.8355 -4.0365
C -0.3317 0.7615 1.3466
H 1.0589 -1.8189 -0.0170
H -2.3244 0.0087 -1.7448
H 2.0218 -0.5388 1.7621
H -0.2584 -2.3839 0.9968
C 0.2213 1.0582 -3.6924
H 2.2764 1.1867 -3.0990
H 0.4582 1.4376 1.0130
C -0.5522 -0.3489 0.2942
C -1.0738 0.7310 -3.3243
H 0.6571 0.7076 3.2850
H -0.7051 -1.1890 4.0128
C 1.0118 0.4670 -1.5113
C -1.3140 0.2676 -2.0335
H 1.8345 0.3661 -0.8141
H -1.5899 -0.6744 0.3475
C 1.2730 0.9290 -2.7934
H 1.2975 -1.8183 2.7301
C 0.3581 -1.5197 0.7606
H -1.2291 1.3587 1.5109
N -1.0093 -0.6402 3.2186
C 1.0764 -1.0197 2.0216
Cl 0.5376 1.6341 -5.2962
C 0.1348 0.0315 2.5996
H -1.6680 0.0425 3.5709
C -0.2827 0.1284 -1.1079
SMILES: N[C@H]1CC[C@H](c2ccc(Cl)cc2)C1